Molecules relaxed and distorted: calculated positions (Å); atoms in the order of the SMILES, hydrogens last

CC(C)[C@@H](Cl)CCCF

4.631 eV higher:
atom  x (Å)   y (Å)   z (Å)
C1    -1.804  -0.987  0.899
C2    -0.413  -0.899  1.289
C3    0.162   -2.145  2.090
C4    0.368   -0.437  0.105
Cl5   0.608   -1.855  -0.973
C6    0.049   0.775   -0.637
C7    1.113   1.285   -1.556
C8    0.794   2.559   -2.068
F9    0.485   3.660   -1.169
H10   -1.965  -2.094  0.336
H11   -2.378  -0.394  0.513
H12   -2.496  -1.420  1.800
H13   -0.306  0.079   1.940
H14   -0.003  -3.025  1.383
H15   1.158   -1.942  2.263
H16   -0.410  -2.277  3.140
H17   1.497   -0.427  0.517
H18   -0.041  1.509   0.137
H19   -0.942  0.584   -1.063
H20   1.234   0.462   -2.317
H21   1.973   1.436   -1.133
H22   -0.185  2.538   -2.868
H23   1.468   2.959   -3.037

Relaxed:
atom  x (Å)   y (Å)   z (Å)
C1    -1.866  -1.124  0.951
C2    -0.408  -0.897  1.330
C3    0.152   -2.098  2.079
C4    0.476   -0.509  0.147
Cl5   0.553   -1.853  -1.061
C6    0.056   0.768   -0.555
C7    1.080   1.269   -1.561
C8    0.681   2.583   -2.181
F9    0.587   3.562   -1.194
H10   -1.954  -1.961  0.259
H11   -2.311  -0.246  0.487
H12   -2.446  -1.361  1.842
H13   -0.358  -0.028  1.997
H14   0.093   -2.995  1.463
H15   1.197   -1.945  2.351
H16   -0.415  -2.275  2.991
H17   1.504   -0.410  0.499
H18   -0.095  1.531   0.214
H19   -0.904  0.614   -1.051
H20   1.206   0.539   -2.363
H21   2.052   1.388   -1.078
H22   -0.295  2.519   -2.662
H23   1.418   2.925   -2.906

CO[C@@H]1C(=O)N[C@@H]1Cl

5.610 eV higher:
atom  x (Å)   y (Å)   z (Å)
C1    -1.404  1.462   0.500
O2    -1.162  0.150   -0.023
C3    0.034   0.141   -0.422
C4    0.171   -1.497  -1.356
O5    -0.374  -2.177  -1.937
N6    1.392   -1.617  -0.245
C7    1.230   -0.285  0.347
Cl8   0.657   -0.787  1.908
H9    -1.355  2.287   -0.376
H10   -0.854  1.956   1.368
H11   -2.527  1.696   0.757
H12   0.480   0.810   -1.136
H13   1.878   -2.400  -0.293
H14   2.042   0.154   0.568

Relaxed:
atom  x (Å)   y (Å)   z (Å)
C1    -1.435  1.560   0.461
O2    -1.269  0.233   -0.013
C3    -0.010  0.008   -0.512
C4    0.203   -1.390  -1.133
O5    -0.312  -2.044  -1.989
N6    1.300   -1.595  -0.320
C7    1.144   -0.411  0.470
Cl8   0.606   -0.698  2.143
H9    -1.250  2.278   -0.343
H10   -0.765  1.767   1.296
H11   -2.464  1.646   0.796
H12   0.323   0.807   -1.184
H13   1.908   -2.389  -0.204
H14   2.017   0.230   0.533

CC(=O)O[C@@H](CCF)N(C)C

Relaxed:
atom  x (Å)   y (Å)   z (Å)
C1    -1.731  2.726   -1.258
C2    -0.935  1.467   -1.441
O3    -0.634  0.984   -2.503
O4    -0.593  0.936   -0.254
C5    0.159   -0.324  -0.297
C6    1.631   0.015   -0.412
C7    2.488   -1.228  -0.388
F8    3.808   -0.872  -0.634
N9    -0.172  -1.117  0.836
C10   -1.549  -1.582  0.802
C11   0.146   -0.520  2.125
H12   -1.150  3.447   -0.689
H13   -1.987  3.133   -2.230
H14   -2.635  2.507   -0.694
H15   -0.172  -0.852  -1.190
H16   1.780   0.533   -1.358
H17   1.928   0.693   0.388
H18   2.452   -1.731  0.575
H19   2.185   -1.931  -1.165
H20   -2.270  -0.770  0.954
H21   -1.695  -2.324  1.586
H22   -1.751  -2.051  -0.159
H23   -0.046  -1.256  2.903
H24   1.198   -0.250  2.173
H25   -0.455  0.372   2.333

0.338 eV higher:
atom  x (Å)   y (Å)   z (Å)
C1    -1.748  2.757   -1.257
C2    -0.902  1.464   -1.428
O3    -0.628  0.982   -2.519
O4    -0.624  0.919   -0.240
C5    0.158   -0.327  -0.296
C6    1.649   -0.024  -0.415
C7    2.516   -1.226  -0.379
F8    3.814   -0.867  -0.619
N9    -0.163  -1.119  0.842
C10   -1.535  -1.591  0.778
C11   0.182   -0.536  2.169
H12   -1.155  3.450   -0.677
H13   -1.987  3.108   -2.221
H14   -2.670  2.500   -0.707
H15   -0.194  -0.901  -1.189
H16   1.786   0.524   -1.343
H17   1.936   0.686   0.407
H18   2.421   -1.726  0.598
H19   2.182   -1.949  -1.140
H20   -2.259  -0.772  0.974
H21   -1.686  -2.311  1.563
H22   -1.717  -2.048  -0.139
H23   -0.035  -1.278  2.905
H24   1.218   -0.240  2.151
H25   -0.491  0.361   2.348

Cc1ccc(CCC(=O)O)cc1

0.487 eV higher:
atom  x (Å)   y (Å)   z (Å)
C1    -0.386  -2.826  -2.563
C2    0.039   -1.749  -1.591
C3    0.116   -0.439  -1.925
C4    0.463   0.519   -0.985
C5    0.831   0.211   0.296
C6    1.157   1.244   1.336
C7    -0.025  1.635   2.189
C8    -1.011  2.476   1.430
O9    -0.791  3.174   0.497
O10   -2.226  2.370   2.021
C11   0.731   -1.111  0.660
C12   0.373   -2.173  -0.278
H13   -0.456  -2.385  -3.585
H14   0.318   -3.652  -2.553
H15   -1.349  -3.222  -2.346
H16   -0.166  -0.131  -2.911
H17   0.495   1.592   -1.270
H18   1.969   0.861   1.977
H19   1.560   2.112   0.814
H20   0.350   2.301   3.023
H21   -0.464  0.804   2.642
H22   -2.788  2.949   1.478
H23   1.009   -1.495  1.665
H24   0.341   -3.159  0.047

Relaxed:
atom  x (Å)   y (Å)   z (Å)
C1    -0.385  -2.820  -2.557
C2    0.030   -1.768  -1.568
C3    0.089   -0.424  -1.923
C4    0.467   0.550   -1.002
C5    0.799   0.202   0.304
C6    1.182   1.245   1.320
C7    0.001   1.662   2.194
C8    -1.015  2.471   1.434
O9    -0.788  3.153   0.468
O10   -2.242  2.382   1.985
C11   0.740   -1.146  0.662
C12   0.362   -2.115  -0.257
H13   -0.430  -2.413  -3.565
H14   0.313   -3.656  -2.558
H15   -1.372  -3.218  -2.313
H16   -0.160  -0.130  -2.935
H17   0.497   1.590   -1.298
H18   1.966   0.852   1.968
H19   1.578   2.126   0.818
H20   0.339   2.296   3.018
H21   -0.494  0.800   2.637
H22   -2.816  2.955   1.459
H23   1.003   -1.442  1.671
H24   0.333   -3.155  0.043